Computed conformers (isolated molecules, atoms numbered as in the SMILES, hydrogens last, machine-learned potential, ±0.4 kJ/mol):

C[C@]12CCNC[C@@H]1COCC2

| conformer | shape | ΔE (kJ/mol) |
| --- | --- | --- |
| 1 | C1 on C2 axial; C11 on C2 equatorial; C8 on C7 equatorial; C1 on C2 axial; C3 on C2 equatorial; C6 on C7 equatorial | 0.00 |
| 2 | C1 on C2 axial; C11 on C2 equatorial; C8 on C7 equatorial; C1 on C2 axial; C3 on C2 equatorial; C6 on C7 equatorial | 1.16 |
| 3 | differs in other angles | 17.69 |
| 4 | differs in other angles | 18.66 |

C[C@H]1C[C@H](C(F)(F)[N+](=O)[O-])CS1

| conformer | shape | ΔE (kJ/mol) |
| --- | --- | --- |
| 1 | C3-C4-C5-F6 -59°; C4-C5-N8-O9 66° | 0.00 |
| 2 | C3-C4-C5-F6 64°; C4-C5-N8-O9 -68° | 0.62 |
| 3 | C3-C4-C5-F6 60°; C4-C5-N8-O9 -90° | 3.49 |
| 4 | C3-C4-C5-F6 -65°; C4-C5-N8-O9 -64° | 4.87 |
| 5 | C3-C4-C5-F6 64°; C4-C5-N8-O9 91° | 6.01 |

C[C@H]1C[C@@H](C(F)(F)[N+](=O)[O-])CS1

| conformer | shape | ΔE (kJ/mol) |
| --- | --- | --- |
| 1 | C3-C4-C5-F6 -178°; C4-C5-N8-O9 -66° | 0.00 |
| 2 | C3-C4-C5-F6 -65°; C4-C5-N8-O9 -107° | 0.44 |
| 3 | C3-C4-C5-F6 -65°; C4-C5-N8-O9 85° | 3.07 |
| 4 | C3-C4-C5-F6 -171°; C4-C5-N8-O9 -65° | 13.58 |

CP(C)CCB(O)O

| conformer | shape | ΔE (kJ/mol) |
| --- | --- | --- |
| 1 | C1-P2-C4-C5 -75°; P2-C4-C5-B6 -63°; C4-C5-B6-O7 31°; C5-B6-O7-H19 2°; C5-B6-O8-H20 -177° | 0.00 |
| 2 | C1-P2-C4-C5 -75°; P2-C4-C5-B6 -179°; C4-C5-B6-O7 168°; C5-B6-O7-H19 -2°; C5-B6-O8-H20 -179° | 10.89 |
| 3 | C1-P2-C4-C5 -77°; P2-C4-C5-B6 -66°; C4-C5-B6-O7 -148°; C5-B6-O7-H19 2°; C5-B6-O8-H20 3° | 10.91 |
| 4 | C1-P2-C4-C5 -82°; P2-C4-C5-B6 -69°; C4-C5-B6-O7 146°; C5-B6-O7-H19 -5°; C5-B6-O8-H20 -179° | 11.26 |
| 5 | C1-P2-C4-C5 -75°; P2-C4-C5-B6 -61°; C4-C5-B6-O7 -47°; C5-B6-O7-H19 179°; C5-B6-O8-H20 179° | 21.11 |